Geometry (computed, isolated molecules, Å, at the energy minimum)

33
C17H15Cl
H -0.9557 0.1549 2.3953
C -1.5857 1.4837 3.9311
H 5.3898 -1.8042 -2.0358
C 3.5891 -0.8021 -1.4261
C 2.2595 -3.0846 -2.2738
C -1.2438 0.0886 -1.7542
H -0.8865 -0.3613 0.3460
C 1.5260 -2.0261 -1.7441
H 4.1996 -3.8373 -2.7961
H -3.2530 4.3995 3.4627
C -1.8745 1.4857 0.1579
C 4.3140 -1.8667 -1.9547
C 2.2061 -0.8804 -1.3271
H -0.2477 -2.1136 -0.5538
C -1.4644 1.0840 2.6101
C -2.2323 2.6792 4.2269
H -3.0285 3.6775 1.1077
C 0.0211 -2.1079 -1.6105
H 4.1016 0.0905 -1.0953
H -0.6627 -1.0415 -3.4067
H 1.6447 -0.0431 -0.9315
C -0.6696 -0.9845 -2.3245
H -0.3161 -3.0598 -2.0237
H 1.7430 -3.9766 -2.6047
C -2.6234 3.0596 1.8982
C -1.9809 1.8629 1.5663
H -1.1824 0.8804 4.7307
C -2.7544 3.4736 3.2177
Cl -2.3819 3.1806 5.8765
H -1.6886 0.8346 -2.4035
C 3.6455 -3.0075 -2.3804
C -1.3141 0.3650 -0.3338
H -2.2938 2.1971 -0.5467

Structure: Clc1ccc(/C=C/C=C\Cc2ccccc2)cc1